A distorted molecule: calculated positions (Å) and forces (eV/Å, ±0.009); atoms in the order of the SMILES, hydrogens last

## C#C/C=C/N[C@@H](C=C)S(C)(=O)=O

Energy above the relaxed shape: 2.035 eV

atom  x (Å)   y (Å)   z (Å)   Fx (eV/Å)  Fy (eV/Å)  Fz (eV/Å)
C1    -1.197  2.624   -3.834  0.016      -0.034     0.051
C2    -0.891  2.042   -2.820  0.007      -0.023     -0.031
C3    -0.521  1.382   -1.616  0.001      -0.029     0.098
C4    -0.759  0.069   -1.436  -0.032     0.501      0.030
N5    -0.362  -0.693  -0.359  -2.090     -2.670     -0.284
C6    0.039   -0.315  0.884   7.843      6.036      -1.880
C7    -0.612  0.572   1.791   -2.278     -0.377     1.175
C8    -1.934  0.650   1.666   -0.594     0.634      0.449
S9    1.161   -1.447  1.619   -0.836     -0.776     0.636
C10   2.449   -1.850  0.483   -0.036     0.352      -0.164
O11   0.261   -2.563  1.692   0.224      -1.199     0.338
O12   1.749   -0.907  2.809   -0.062     0.072      -0.282
H13   -1.467  3.128   -4.727  -0.008     0.017      -0.017
H14   -0.050  1.978   -0.846  -0.013     -0.024     0.047
H15   -1.272  -0.493  -2.204  0.098      -0.056     0.052
H16   -0.896  -1.524  -0.162  -0.444     -0.576     -1.131
H17   1.055   0.579   0.448   -1.815     -1.770     1.178
H18   -0.104  0.999   2.645   0.235      -0.186     -0.197
H19   -2.530  1.149   2.414   -0.070     0.254      -0.172
H20   -2.447  0.232   0.811   -0.035     -0.142     0.081
H21   2.956   -2.713  0.910   -0.109     0.019      0.070
H22   2.008   -2.099  -0.476  0.002      -0.003     -0.023
H23   3.131   -1.008  0.408   -0.001     -0.022     -0.024